Conformers (computed, gas phase, atoms numbered as in the SMILES, hydrogens last, ±0.4 kJ/mol):

C(=N\c1cccc2c1CCCCC2)/c1cnc2c(c1)NCCC2:

conformer,shape,energy above the lowest (kJ/mol)
1,C1-N2-C3-C4 -48°; N2-C1-C14-C15 177°,0.0
2,C1-N2-C3-C4 48°; N2-C1-C14-C15 -176°,0.3
3,C1-N2-C3-C4 -45°; N2-C1-C14-C15 1°,5.0
4,C1-N2-C3-C4 49°; N2-C1-C14-C15 6°,5.5

CC(C)[C@@H]1CCC[C@H](C2CC2)O1:

conformer,shape,energy above the lowest (kJ/mol)
1,C1-C2-C4-C5 -57°; C7-C8-C9-C10 87°; C2 on C4 equatorial; C9 on C8 equatorial,0.0
2,C1-C2-C4-C5 179°; C7-C8-C9-C10 -84°; C2 on C4 equatorial; C9 on C8 equatorial,0.4
3,C1-C2-C4-C5 63°; C7-C8-C9-C10 -85°; C2 on C4 equatorial; C9 on C8 equatorial,1.1
4,C1-C2-C4-C5 -57°; C7-C8-C9-C10 -43°; C2 on C4 equatorial; C9 on C8 equatorial,6.7
5,C1-C2-C4-C5 63°; C7-C8-C9-C10 24°; C2 on C4 equatorial; C9 on C8 equatorial,7.7